## Geometry and vibrations of C#Cc1oc(B(O)O)nc1C(F)(F)F, C6H3BF3NO3 (calculated, gas phase, Å, at the energy minimum)

Vibrational wavenumbers, cm⁻¹: 26, 37, 82, 96, 108, 149, 204, 205, 281, 356, 363, 370, 441, 448, 457, 527, 540, 569, 580, 627, 631, 642, 681, 690, 743, 766, 769, 946, 967, 1012, 1066, 1172, 1200, 1206, 1244, 1256, 1372, 1422, 1460, 1584, 1645, 2186, 3461, 3880, 3886
Zero-point energy: 253.3 kJ/mol
Entropy at 298.15 K (vibrations below 60 cm^-1 counted as 60): 472.5 J/(mol K)
Rotational constants (GHz): 1.057, 0.459, 0.339

17
C#Cc1oc(B(O)O)nc1C(F)(F)F
N -0.023 0.835 -0.889
F -2.887 1.426 -0.981
H 3.623 2.302 -1.142
C -1.068 0.065 -0.444
O 2.722 1.980 -1.121
O 3.331 0.479 0.687
B 2.461 1.023 -0.200
H -2.248 -3.300 2.669
F -2.401 -0.158 -2.348
F -3.293 -0.622 -0.441
C -0.644 -0.745 0.567
H 4.226 0.818 0.649
O 0.675 -0.481 0.760
C -2.421 0.179 -1.057
C 0.988 0.483 -0.153
C -1.258 -1.722 1.377
C -1.782 -2.561 2.065